Reaction enthalpies from bond strengths (computed, gas phase, 298.15 K, bond dissociation enthalpies in kcal/mol, ±0.6 kcal/mol)

CNc1ccc(NC(C)=O)cc1C#N + N -> CNc1ccc(N)cc1C#N + CC(N)=O: ΔH 2.0 kcal/mol
  broken: C-N in CNc1ccc(NC(C)=O)cc1C#N 109.9, N-H in N 107.2
  formed: C-N in CNc1ccc(N)cc1C#N 103.5, N-H in CC(N)=O 111.6

CN=CCc1ccc(OC)cc1 + [H][H] -> CO + CN=CCc1ccccc1: ΔH -11.7 kcal/mol
  broken: O-C in CN=CCc1ccc(OC)cc1 101.8, H-H in [H][H] 104.1
  formed: O-H in CO 104.7, C-H in CN=CCc1ccccc1 112.9